# Computed reaction thermochemistry (isolated molecules, 298.15 K, machine-learned potential, ±2 kJ/mol)

reaction: type | ΔH (kJ/mol) | Gibbs energy of reaction (kJ/mol) | log10 K
NC1CCSC1 + ClCl (chlorine) = NC1CCSC1Cl + Cl (hydrogen chloride): chlorination of a saturated carbon | -127.7 | -125.6 | 22.0
NC1CCSC1 + ClCl (chlorine) = NC1CSC(Cl)C1 + Cl (hydrogen chloride): chlorination of a saturated carbon | -122.3 | -120.7 | 21.1
NC1CCSC1 + OO (hydrogen peroxide) = NC1CCS(=O)C1 + O (water): oxidation of the sulfur atom with hydrogen peroxide | -211.2 | -207.7 | 36.4
NC1CCSCC1 + ClCl (chlorine) = NC1(Cl)CCSCC1 + Cl (hydrogen chloride): chlorination of a saturated carbon | -157.9 | -153.6 | 26.9
NC1CCSCC1 + ClCl (chlorine) = NC1CCSCC1Cl + Cl (hydrogen chloride): chlorination of a saturated carbon | -135.8 | -133.2 | 23.3
NC1CCSCC1 + OO (hydrogen peroxide) = NC1CCS(=O)CC1 + O (water): oxidation of the sulfur atom with hydrogen peroxide | -224.0 | -217.1 | 38.0
NC1CCSCCCN1 + ClCl (chlorine) = NC1CC(Cl)SCCCN1 + Cl (hydrogen chloride): chlorination of a saturated carbon | -126.0 | -123.4 | 21.6
NC1CCSCCCN1 + ClCl (chlorine) = NC1CCSCC(Cl)CN1 + Cl (hydrogen chloride): chlorination of a saturated carbon | -136.2 | -134.1 | 23.5
NC1CCSCCCN1 + OO (hydrogen peroxide) = NC1CCS(=O)CCCN1 + O (water): oxidation of the sulfur atom with hydrogen peroxide | -223.2 | -217.1 | 38.0